Computed reaction enthalpies from bond strengths (isolated molecules, 298.15 K, bond dissociation enthalpies in kcal/mol, ±0.5 kcal/mol)

CCC(C)(C)c1cccs1 + hydrogen fluoride (F) → fluoromethane (CF) + CCC(C)c1cccs1; broken C-C in CCC(C)(C)c1cccs1 73.5, F-H in hydrogen fluoride (F) 136.3; formed C-F in fluoromethane (CF) 110.3, C-H in CCC(C)c1cccs1 83.9; ΔH 209.8 - 194.2 = 15.6 kcal/mol

OCCNC(=S)Nc1ccccc1 + chloromethane (CCl) → CCNC(=S)Nc1ccccc1 + OCCl; broken C-C in OCCNC(=S)Nc1ccccc1 82.1, C-Cl in chloromethane (CCl) 83.6; formed C-C in CCNC(=S)Nc1ccccc1 83.9, C-Cl in OCCl 83.2; ΔH 165.7 - 167.1 = -1.4 kcal/mol

C=CCOC(=O)C(N)OC + hydrogen ([H][H]) → COC(=O)C(N)OC + ethylene (C=C); broken C-C in C=CCOC(=O)C(N)OC 99.8, H-H in hydrogen ([H][H]) 104.1; formed C-H in COC(=O)C(N)OC 99.7, C-H in ethylene (C=C) 110.5; ΔH 203.9 - 210.2 = -6.3 kcal/mol